# Calculated tautomers (gas phase, 298.15 K, machine-learned potential, ±1.9 kJ/mol)

tautomer A,tautomer B,ΔH (A to B) (kJ/mol),ΔG (A to B) (kJ/mol)
O=C(OCC(F)(F)F)C(O)[N+](=O)[O-],O=C(C(O)OCC(F)(F)F)[N+](=O)[O-],74.3,74.8
O=C(OCC(F)(F)F)C(O)[N+](=O)[O-],O=[N+]([O-])C(O)=C(O)OCC(F)(F)F,63.2,68.5
O=C(OCC(F)(F)F)C(O)[N+](=O)[O-],O=C(OCC(F)(F)F)C(O)=[N+]([O-])O,26.6,31.3
CCCC(=O)CO,CCCC(O)=CO,42.6,41.8
CCCC(=O)CO,CCC=C(O)CO,50.3,49.6
CCCC(=O)CO,CCCC(O)C=O,17.4,17.6